## Geometry, calculated (isolated molecules, Å, at the energy minimum)

### FC(F)(F)Oc1cncc2c1COC[C@H]2OC(F)(F)F, C10H7F6NO3

27
C10H7F6NO3
C -1.2861 1.3930 -0.1511
C 0.5883 0.8627 -1.7704
H -2.0106 -0.6621 1.1294
N 2.3908 -0.5931 -1.2242
H -2.1256 0.9352 -0.6862
H -1.8121 0.0391 2.7515
C 1.8162 -0.7811 -0.0375
O 0.0176 1.7654 -2.6716
C 1.7802 0.2303 -2.0783
C -0.7048 1.2287 -3.6796
H 2.3213 -1.4596 0.6376
H 0.5945 0.1554 2.4739
C -1.4222 0.0336 1.7380
H 2.2521 0.3989 -3.0366
O 0.1121 -1.8098 2.0102
F -1.2114 2.2222 -4.3801
F 0.0313 0.4680 -4.4858
C 0.5097 -2.1178 3.2517
F 0.4549 -3.4267 3.3933
F -0.2593 -1.5544 4.1920
O -1.5132 1.3510 1.2411
H -1.2376 2.4418 -0.4334
F -1.7051 0.4680 -3.2293
C -0.0104 0.6923 -0.5307
C 0.6312 -0.1642 0.3589
C 0.0350 -0.3988 1.7195
F 1.7633 -1.7179 3.4975

Rotational constants (GHz): 0.807, 0.165, 0.149

### C=CC1=C[C@H]1N(C)C, C7H11N

19
C7H11N
H 2.3373 -0.7812 -1.2163
C 2.2070 0.6617 0.9491
H 2.3390 1.6666 0.5177
C 1.3869 -0.2641 -1.0916
C -2.4320 -0.8264 -0.0777
H -3.2283 -1.2645 0.5107
H 2.0074 0.7692 2.0137
C -0.1239 0.6367 0.5150
N 1.1205 -0.0716 0.3231
C -1.4092 -0.1119 0.6379
H 0.6028 -0.8781 -1.5297
H 3.1387 0.1120 0.8249
C -2.4344 -0.9419 -1.4108
C -0.9330 0.3876 1.7435
H -1.0146 0.5517 2.8014
H -1.6468 -0.5014 -2.0057
H -0.1334 1.6378 0.0655
H -3.2229 -1.4696 -1.9260
H 1.4390 0.6875 -1.6445

Rotational constants (GHz): 3.706, 1.403, 1.068